Calculated conformers (isolated molecules, atoms numbered as in the SMILES, hydrogens last, machine-learned potential, ±0.4 kJ/mol):

**COc1ccc(CCCl)cc1**

conformer  shape                                                energy above the lowest (kJ/mol)
1          C1-O2-C3-C4 1°; C5-C6-C7-C8 91°; C6-C7-C8-Cl9 180°   0.00
2          C1-O2-C3-C4 0°; C5-C6-C7-C8 96°; C6-C7-C8-Cl9 -68°   2.23
3          C1-O2-C3-C4 0°; C5-C6-C7-C8 -80°; C6-C7-C8-Cl9 -65°  2.82

**COC(=O)[C@@]1([C@@H](Cl)Sc2nc(O)no2)CC[C@H]1CN**

conformer  shape                                                                                                                    energy above the lowest (kJ/mol)
1          C1-O2-C3-O4 2°; O2-C3-C5-C6 43°; C3-C5-C6-Cl7 59°; C5-C6-S8-C9 156°; C6-S8-C9-N10 -9°                                    0.00
2          C1-O2-C3-O4 -7°; O2-C3-C5-C6 24°; C3-C5-C6-Cl7 66°; C5-C6-S8-C9 102°; C6-S8-C9-N10 -7°                                   1.18
3          C1-O2-C3-O4 2°; O2-C3-C5-C6 48°; C3-C5-C6-Cl7 57°; C5-C6-S8-C9 157°; C6-S8-C9-N10 -11°                                   4.70
4          C1-O2-C3-O4 2°; O2-C3-C5-C6 49°; C3-C5-C6-Cl7 56°; C5-C6-S8-C9 159°; C6-S8-C9-N10 -7°                                    7.59
5          C1-O2-C3-O4 -3°; O2-C3-C5-C6 -89°; C3-C5-C6-Cl7 172°; C5-C6-S8-C9 94°; C6-S8-C9-N10 7°; hydrogen bond N19-H···O4 2.15 Å  8.02

**COC(=O)[C@@]1([C@H](Cl)Sc2nc(O)no2)CC[C@@H]1CN**

conformer  shape                                                                                      energy above the lowest (kJ/mol)
1          C1-O2-C3-O4 1°; O2-C3-C5-C6 -156°; C3-C5-C6-Cl7 69°; C5-C6-S8-C9 -139°; C6-S8-C9-N10 7°    0.00
2          C1-O2-C3-O4 2°; O2-C3-C5-C6 34°; C3-C5-C6-Cl7 63°; C5-C6-S8-C9 -139°; C6-S8-C9-N10 8°      3.95
3          C1-O2-C3-O4 1°; O2-C3-C5-C6 -158°; C3-C5-C6-Cl7 70°; C5-C6-S8-C9 -140°; C6-S8-C9-N10 3°    4.52
4          C1-O2-C3-O4 4°; O2-C3-C5-C6 53°; C3-C5-C6-Cl7 176°; C5-C6-S8-C9 -158°; C6-S8-C9-N10 6°     8.48
5          C1-O2-C3-O4 0°; O2-C3-C5-C6 -165°; C3-C5-C6-Cl7 71°; C5-C6-S8-C9 -138°; C6-S8-C9-N10 177°  10.42

**COC(=O)[C@@]1([C@H](Cl)Sc2nc(O)no2)CC[C@H]1CN**

conformer  shape                                                                                       energy above the lowest (kJ/mol)
1          C1-O2-C3-O4 2°; O2-C3-C5-C6 39°; C3-C5-C6-Cl7 59°; C5-C6-S8-C9 -141°; C6-S8-C9-N10 9°       0.00
2          C1-O2-C3-O4 3°; O2-C3-C5-C6 -109°; C3-C5-C6-Cl7 65°; C5-C6-S8-C9 -156°; C6-S8-C9-N10 -172°  5.12
3          C1-O2-C3-O4 1°; O2-C3-C5-C6 50°; C3-C5-C6-Cl7 -176°; C5-C6-S8-C9 -157°; C6-S8-C9-N10 10°    8.10
4          C1-O2-C3-O4 0°; O2-C3-C5-C6 -144°; C3-C5-C6-Cl7 -168°; C5-C6-S8-C9 -156°; C6-S8-C9-N10 5°   8.12
5          C1-O2-C3-O4 2°; O2-C3-C5-C6 49°; C3-C5-C6-Cl7 -176°; C5-C6-S8-C9 -159°; C6-S8-C9-N10 -175°  12.14